Tautomeric equilibria, computed (isolated molecules, 298.15 K, ±0.3 to 0.7 kcal/mol)

tautomer A: tautomer B, ΔH (A to B) (kcal/mol), ΔG (A to B) (kcal/mol), B at equilibrium (%)
- N#Cc1ccc(C(=O)CC(=O)CF)cc1: N#Cc1ccc(C(=O)C=C(O)CF)cc1, -3.8, -3.0, >99
- N#Cc1ccc(C(=O)CC(=O)CF)cc1: N#Cc1ccc(C(O)=CC(=O)CF)cc1, -4.2, -3.5, >99
- N#Cc1ccc(C(=O)CC(=O)CF)cc1: N#Cc1ccc(C(O)=CC(O)=CF)cc1, 12.0, 12.5, <1
- N#Cc1ccc(C(=O)CC(=O)CF)cc1: N#Cc1ccc(C(=O)CC(O)=CF)cc1, 10.1, 10.6, <1
- CC(=O)C=[N+]=[N-]: C=C(O)C=[N+]=[N-], 16.0, 16.2, <1
- CC(C)CC(=O)C=CCC1CC1: CC(C)C=C(O)C=CCC1CC1, 9.9, 9.7, <1
- CC(C)CC(=O)C=CCC1CC1: CC(C)CC(=O)CC=CC1CC1, 2.0, 2.2, 2
- CC(C)CC(=O)C=CCC1CC1: CC(C)CC(O)=CC=CC1CC1, 7.4, 7.3, <1
- CC(C)CC(=O)C=CCC1CC1: CC(C)C=C(O)CC=CC1CC1, 11.9, 11.9, <1
- CS(=O)(=O)C(=O)CCC(=O)C1CCC1: CS(=O)(=O)C(O)=CCC(O)=C1CCC1, 20.0, 19.5, <1
- CS(=O)(=O)C(=O)CCC(=O)C1CCC1: CS(=O)(=O)C(=O)CC=C(O)C1CCC1, 9.0, 9.3, <1
- CS(=O)(=O)C(=O)CCC(=O)C1CCC1: CS(=O)(=O)C(=O)CCC(O)=C1CCC1, 12.0, 11.2, <1
- CS(=O)(=O)C(=O)CCC(=O)C1CCC1: CS(=O)(=O)C(O)=CCC(=O)C1CCC1, 7.5, 8.1, <1
- O=C(OCC(F)(F)F)C(O)Br: OC(Br)=C(O)OCC(F)(F)F, 29.8, 29.6, <1
- O=C(OCC(F)(F)F)C(O)Br: O=C(Br)C(O)OCC(F)(F)F, 10.5, 10.5, <1
- CC(=O)C1(N)CSC1C=O: C=C(O)C1(N)CSC1C=O, 11.7, 11.9, <1
- CC(=O)C1(N)CSC1C=O: CC(=O)C1(N)CSC1=CO, 4.0, 3.9, <1
- CC(=O)C1(N)CSC1C=O: C=C(O)C1(N)CSC1=CO, 16.3, 16.6, <1
- CSc1cccc(C)n1: C=C1C=CC=C(SC)N1, 25.5, 25.6, <1
- CC(=O)C=C(O)CC(C)=O: C=C(O)CC(=O)CC(C)=O, 12.3, 13.1, <1
- CC(=O)C=C(O)CC(C)=O: CC(=O)CC(=O)C=C(C)O, -0.8, -0.5, 71
- CC(=O)C=C(O)CC(C)=O: CC(O)=CC(=O)C=C(C)O, -4.6, -2.7, 99
- CC(=O)C=C(O)CC(C)=O: C=C(O)CC(O)=CC(C)=O, 10.5, 11.3, <1
- CC(C)NC(N)=O: CC(C)NC(=N)O, 14.8, 15.0, <1
- CC(C)NC(N)=O: CC(C)N=C(N)O, 15.2, 15.4, <1
- O=C(O)c1c[nH]c(Cl)n1: OC(O)=C1C=NC(Cl)=N1, 22.0, 22.1, <1
- O=C(O)c1c[nH]c(Cl)n1: O=C(O)c1cnc(Cl)[nH]1, -1.1, -1.3, 90
- O=C(O)c1c[nH]c(Cl)n1: O=C(O)C1C=NC(Cl)=N1, 20.2, 19.9, <1
- CN(CCN)C(=O)CCl: CN(CCN)C(O)=CCl, 20.5, 21.8, <1
- NC(=O)c1cccc(C(F)(F)F)n1: N=C(O)c1cccc(C(F)(F)F)n1, 12.1, 12.6, <1